Molecules in contact (calculated, gas phase, best geometry found, against the relaxed molecules far apart, ±0.1 kcal/mol):

pair,binding energy (kcal/mol),closest contact
CNC with CC(C)(C)C,2.6,H···H 2.48 Å
c1ccsc1 with C1CCCC1,2.9,H···H 2.80 Å
NCCN with c1ccccc1,3.7,H···C 2.73 Å
CC[SiH2]OC with C1CCOC1,3.9,H···O 2.42 Å
COCC(Cl)Cl with C=O,4.4,H···O 2.52 Å
N=C=NCCCl with ClC(Cl)Cl,5.6,N···H 2.32 Å
S with O=c1cc[nH]c(=O)[nH]1,6.2,H···O 2.23 Å
[SH-] with CCCC,6.5,S···H 2.84 Å